**Calculated proton affinities (gas phase, 298.15 K, from a machine-learned potential, ±1.8 kJ/mol)**

**CN(C)CC(=N)[SiH3]**

ion formed,atom,proton affinity (kJ/mol)
C[NH+](C)CC(=N)[SiH3],N,975.9
CN(C)CC(=[NH2+])[SiH3],N,957.0

**COC(=N)CC(F)(F)F**

ion formed,atom,proton affinity (kJ/mol)
COC(=[NH2+])CC(F)(F)F,N,902.5
C[OH+]C(=N)CC(F)(F)F,O,727.8

**COC(=N)CC1CC1**

ion formed,atom,proton affinity (kJ/mol)
COC(=[NH2+])CC1CC1,N,951.7
C[OH+]C(=N)CC1CC1,O,775.1

**COC(=N)CCC(C)=O**

ion formed,atom,proton affinity (kJ/mol)
COC(=[NH2+])CCC(C)=O,N,972.6

**COC(=N)CS**

ion formed,atom,proton affinity (kJ/mol)
COC(=[NH2+])CS,N,929.6
COC(=N)C[SH2+],S,802.9
C[OH+]C(=N)CS,O,748.9

**COC(=O)C(=N)CC=O**

ion formed,atom,proton affinity (kJ/mol)
COC(=O)C(=[NH2+])CC=O,N,913.0
COC(=[OH+])C(=N)CC=O,O,842.3

**COC(=O)C(C)=N**

ion formed,atom,proton affinity (kJ/mol)
COC(=O)C(C)=[NH2+],N,906.8
COC(=[OH+])C(C)=N,O,846.0

**COC(=O)CC=N**

ion formed,atom,proton affinity (kJ/mol)
COC(=O)CC=[NH2+],N,933.3

**COC(C)=N**

ion formed,atom,proton affinity (kJ/mol)
COC(C)=[NH2+],N,933.5
C[OH+]C(C)=N,O,761.4

**COCC(=N)CCCO**

ion formed,atom,proton affinity (kJ/mol)
COCC(=[NH2+])CCCO,N,992.9

**COCC(=N)SC**

ion formed,atom,proton affinity (kJ/mol)
COCC(=[NH2+])SC,N,954.9
COCC(=N)[SH+]C,S,805.8

**COCC(C)=N**

ion formed,atom,proton affinity (kJ/mol)
COCC(C)=[NH2+],N,955.7